Proton affinities (computed, isolated molecules, 298.15 K, from a machine-learned potential, ±1.9 kJ/mol)

C=CCN(C)C=O:

ion formed	atom	proton affinity (kJ/mol)
C=CCN(C)C=[OH+]	O	892

C=CCN(C=O)CCO:

ion formed	atom	proton affinity (kJ/mol)
C=CCN(C=[OH+])CCO	O	922

C=CCN(C=O)CF:

ion formed	atom	proton affinity (kJ/mol)
C=CCN(C=[OH+])CF	O	852

CC#CCN(C)C=O:

ion formed	atom	proton affinity (kJ/mol)
CC#CCN(C)C=[OH+]	O	893